Proton affinities (calculated, gas phase, 298.15 K, from a machine-learned potential, ±0.02 eV):

**Sc1ncc[nH]1**

ion formed,atom,proton affinity (eV)
[SH2+]c1ncc[nH]1,S,7.847

**c1nc(C2CC2)c[nH]1**

ion formed,atom,proton affinity (eV)
c1[nH]cc(C2CC2)[nH+]1,N,10.023

**C#Cc1cccc(O)n1**

ion formed,atom,proton affinity (eV)
C#Cc1cccc(O)[nH+]1,N,9.474
C#Cc1cccc([OH2+])n1,O,7.595

**C#Cc1cccc(S)n1**

ion formed,atom,proton affinity (eV)
C#Cc1cccc(S)[nH+]1,N,9.555
C#Cc1cccc([SH2+])n1,S,8.079

**C=Cc1cccc(N)n1**

ion formed,atom,proton affinity (eV)
C=Cc1cccc(N)[nH+]1,N,9.911
C=Cc1cccc([NH3+])n1,N,9.092

**CCc1cccc(F)n1**

ion formed,atom,proton affinity (eV)
CCc1cccc(F)[nH+]1,N,9.389